Conformers (computed, isolated molecules, atoms numbered as in the SMILES, hydrogens last, ±0.1 kcal/mol)

**C1CCC[C@H]2[C@H](CC1)C[C@@H]1SCO[C@@H]21**

conformer	shape	energy above the lowest (kcal/mol)
1	differs in other angles	0.00
2	differs in other angles	0.98
3	differs in other angles	3.62

**C1CCC[C@H]2[C@@H](CC1)C[C@H]1SCO[C@@H]21**

conformer	shape	energy above the lowest (kcal/mol)
1	differs in other angles	0.00
2	differs in other angles	0.09
3	differs in other angles	0.12
4	differs in other angles	0.45

**C1CCC[C@H]2[C@H](CC1)CC[C@H]1CCCCC[C@H]12**

conformer	shape	energy above the lowest (kcal/mol)
1	differs in other angles	0.00
2	C4 on C5 equatorial; C7 on C6 equatorial; C12 on C11 equatorial; C16 on C17 axial	2.88
3	C4 on C5 axial; C7 on C6 axial; C12 on C11 axial; C16 on C17 equatorial	3.53
4	differs in other angles	5.58
5	differs in other angles	6.58

**C1CCC[C@H]2[C@H](CC1)CC[C@H]1CCCCC[C@@H]12**

conformer	shape	energy above the lowest (kcal/mol)
1	C4 on C5 equatorial; C7 on C6 equatorial; C12 on C11 equatorial; C16 on C17 equatorial	0.00
2	C4 on C5 equatorial; C7 on C6 equatorial; C12 on C11 equatorial; C16 on C17 equatorial	0.62
3	C4 on C5 equatorial; C7 on C6 equatorial; C12 on C11 equatorial; C16 on C17 equatorial	1.45
4	differs in other angles	2.15
5	differs in other angles	3.92

**C1CCC[C@H]2[C@H](CC1)CC[C@H]1CCNC[C@H]12**

conformer	shape	energy above the lowest (kcal/mol)
1	C4 on C5 equatorial; C7 on C6 equatorial; C12 on C11 equatorial; C15 on C16 axial; C10 on C11 axial; C5 on C16 equatorial	0.00
2	C4 on C5 equatorial; C7 on C6 equatorial; C12 on C11 equatorial; C15 on C16 axial; C10 on C11 axial; C5 on C16 equatorial	0.86
3	C4 on C5 equatorial; C7 on C6 equatorial; C12 on C11 equatorial; C15 on C16 axial; C10 on C11 axial; C5 on C16 equatorial	1.30

**C1CCC[C@H]2[C@H](CC1)CC[C@H]1CCNC[C@@H]12**

conformer	shape	energy above the lowest (kcal/mol)
1	C4 on C5 equatorial; C7 on C6 equatorial; C12 on C11 equatorial; C15 on C16 equatorial; C10 on C11 equatorial; C5 on C16 equatorial	0.00
2	differs in other angles	4.32
3	differs in other angles	4.91
4	differs in other angles	5.22
5	differs in other angles	6.43